Computed reaction enthalpies from bond strengths (isolated molecules, 298.15 K, bond dissociation enthalpies in kJ/mol, ±2 kJ/mol):

O=CCCCC1CCC1 + O (water) → OC1CCC1 (hydroxycyclobutane) + CCCC=O: ΔH 40.8 kJ/mol
  broken: C-C in O=CCCCC1CCC1 377.8, O-H in O (water) 496.4
  formed: C-O in OC1CCC1 (hydroxycyclobutane) 408.9, C-H in CCCC=O 424.5

O=CCCCCC(=O)O + S (hydrogen sulfide) → O=CS + CCCCC(=O)O: ΔH -2.2 kJ/mol
  broken: C-C in O=CCCCCC(=O)O 350.8, S-H in S (hydrogen sulfide) 380.5
  formed: C-S in O=CS 309.2, C-H in CCCCC(=O)O 424.3

O=CCCCCCl + Cl (hydrogen chloride) → O=CCCCCl + CCl (chloromethane): ΔH 30.0 kJ/mol
  broken: C-C in O=CCCCCCl 372.3, Cl-H in Cl (hydrogen chloride) 431.1
  formed: C-Cl in O=CCCCCl 358.6, C-H in CCl (chloromethane) 414.8